**Enthalpies of isomers (calculated, isolated molecules, 298.15 K)**

**C16H29NO4S2 (±1.4 kJ/mol)**

| isomer | relative enthalpy (kJ/mol) |
| --- | --- |
| CCOCS(=O)(=O)[C@@]12CCSC[C@]1(C(C)=O)[C@H](C(C)(C)C)CN2 | 0 |
| CCOCS(=O)(=O)[C@@]12CCSC[C@]1(C(C)=O)[C@@H](C(C)(C)C)CN2 | 2 |
| CCOCS(=O)(=O)[C@@]12CCSC[C@@]1(C(C)=O)[C@H](C(C)(C)C)CN2 | 20 |
| CCOCS(=O)(=O)[C@@]12CCSC[C@@]1(C(C)=O)[C@@H](C(C)(C)C)CN2 | 24 |

**C8H18Si (±0.8 kJ/mol)**

| isomer | relative enthalpy (kJ/mol) |
| --- | --- |
| CC/C=C(\C)[Si](C)(C)C | 0 |
| CC/C=C(/C)[Si](C)(C)C | 3 |

**C7H6N6O2S (±3 kJ/mol)**

| isomer | relative enthalpy (kJ/mol) |
| --- | --- |
| O=C(Nc1nnsn1)c1nccnc1CO | 0 |
| NC(=O)Cc1cn[nH]c1C(=O)c1nnns1 | 39 |
| NCC(=O)c1cn[nH]c1C(=O)c1nnsn1 | 87 |
| O=S(=O)(Nc1cncnn1)c1cnccn1 | 128 |
| NN(C=O)c1cc(/C=N/O)nc2nsnc12 | 152 |
| O=S(=O)(Nc1ccncn1)c1ccnnn1 | 172 |

**C12H10ClNO (±1 kJ/mol)**

| isomer | relative enthalpy (kJ/mol) |
| --- | --- |
| C=CO[C@@H](C#N)/C=C/c1ccc(Cl)cc1 | 0 |
| C=CO[C@@H](C#N)/C=C\c1ccc(Cl)cc1 | 4 |

**C9H15FO2 (±0.9 kJ/mol)**

| isomer | relative enthalpy (kJ/mol) |
| --- | --- |
| CC[C@@H]1C[C@H](F)CC[C@H]1C(=O)O | 0 |
| CC[C@@H]1C[C@@H](F)CC[C@H]1C(=O)O | 1 |
| CC[C@@H]1C[C@H](F)CC[C@@H]1C(=O)O | 6 |
| CC[C@@H]1C[C@@H](F)CC[C@@H]1C(=O)O | 7 |

**C8H12N2O3S2 (±1 kJ/mol)**

| isomer | relative enthalpy (kJ/mol) |
| --- | --- |
| C[C@@]1(NO)O[C@@H](Oc2cscn2)CCS1 | 0 |
| C[C@@]1(NO)O[C@H](Oc2cscn2)CCS1 | 8 |

**C6H9BrO2 (±0.8 kJ/mol)**

| isomer | relative enthalpy (kJ/mol) |
| --- | --- |
| CC(=O)[C@@H](O)[C@H]1C[C@@H]1Br | 0 |
| CC(=O)[C@@H](O)[C@@H]1C[C@H]1Br | 1 |
| CC(=O)[C@@H](O)[C@@H]1C[C@@H]1Br | 7 |
| CC(=O)[C@@H](O)[C@H]1C[C@H]1Br | 9 |

**C15H25N5O3 (±1.4 kJ/mol)**

| isomer | relative enthalpy (kJ/mol) |
| --- | --- |
| NN(CCC[C@@H]1COCC[C@@H]2CCCC[C@H]21)C(=O)c1nnon1 | 0 |
| NN(CCC[C@@H]1COCC[C@H]2CCCC[C@@H]21)C(=O)c1nnon1 | 9 |
| NN(CCC[C@@H]1COCC[C@H]2CCCC[C@H]21)C(=O)c1nnon1 | 14 |
| NN(CCC[C@@H]1COCC[C@@H]2CCCC[C@@H]21)C(=O)c1nnon1 | 18 |